Calculated reaction energies (gas phase, 298.15 K, ±0.6 kcal/mol):

{"reaction": "C#CCOC(C)=O + water, O = hydroxymethylacetylene, C#CCO + acetic acid, CC(=O)O", "type": "hydrolysis of the C(=O)-O bond", "delta_h_kcal_per_mol": 3.0, "delta_g_kcal_per_mol": 1.8}
{"reaction": "C#CCOC(C)=O + chlorine, ClCl = C#CCOC(=O)CCl + hydrogen chloride, Cl", "type": "chlorination of a saturated carbon", "delta_h_kcal_per_mol": -22.6, "delta_g_kcal_per_mol": -21.7}
{"reaction": "C#CC(=S)CSC + chlorine, ClCl = C#CC(=S)C(Cl)SC + hydrogen chloride, Cl", "type": "chlorination of a saturated carbon", "delta_h_kcal_per_mol": -25.3, "delta_g_kcal_per_mol": -24.4}
{"reaction": "C#CC(=S)CSC + hydrogen peroxide, OO = C#CC(=S)CS(C)=O + water, O", "type": "oxidation of the sulfur atom with hydrogen peroxide", "delta_h_kcal_per_mol": -50.1, "delta_g_kcal_per_mol": -48.5}
{"reaction": "CSCCCS + hydrogen peroxide, OO = CS(=O)CCCS + water, O", "type": "oxidation of the sulfur atom with hydrogen peroxide", "delta_h_kcal_per_mol": -52.3, "delta_g_kcal_per_mol": -51.3}
{"reaction": "CSCCCS + chlorine, ClCl = CSCC(Cl)CS + hydrogen chloride, Cl", "type": "chlorination of a saturated carbon", "delta_h_kcal_per_mol": -30.0, "delta_g_kcal_per_mol": -29.7}
{"reaction": "N#Cc1cscc1C=O + methane, C = hydrogen cyanide, C#N + Cc1cscc1C=O", "type": "exchange of groups with methane", "delta_h_kcal_per_mol": 5.7, "delta_g_kcal_per_mol": 5.4}
{"reaction": "N#Cc1cscc1C=O + chlorine, ClCl = N#Cc1csc(Cl)c1C=O + hydrogen chloride, Cl", "type": "chlorination of the aromatic ring", "delta_h_kcal_per_mol": -22.3, "delta_g_kcal_per_mol": -21.9}
{"reaction": "O=C1OC(S)CC1F + chlorine, ClCl = O=C1OC(S)CC1(F)Cl + hydrogen chloride, Cl", "type": "chlorination of a saturated carbon", "delta_h_kcal_per_mol": -28.6, "delta_g_kcal_per_mol": -27.9}
{"reaction": "O=C1OC(S)CC1F + chlorine, ClCl = O=C1OC(S)(Cl)CC1F + hydrogen chloride, Cl", "type": "chlorination of a saturated carbon", "delta_h_kcal_per_mol": -27.6, "delta_g_kcal_per_mol": -26.9}
{"reaction": "CC(=O)OC=CS + chlorine, ClCl = O=C(CCl)OC=CS + hydrogen chloride, Cl", "type": "chlorination of a saturated carbon", "delta_h_kcal_per_mol": -22.2, "delta_g_kcal_per_mol": -21.4}
{"reaction": "CC(=O)OC=CS + water, O = acetic acid, CC(=O)O + OC=CS", "type": "hydrolysis of the C(=O)-O bond", "delta_h_kcal_per_mol": -1.9, "delta_g_kcal_per_mol": -2.9}
{"reaction": "CC(C)CC(=O)NCN + chlorine, ClCl = CC(CCl)CC(=O)NCN + hydrogen chloride, Cl", "type": "chlorination of a saturated carbon", "delta_h_kcal_per_mol": -29.8, "delta_g_kcal_per_mol": -28.9}
{"reaction": "CC(C)CC(=O)NCN + chlorine, ClCl = CC(C)(Cl)CC(=O)NCN + hydrogen chloride, Cl", "type": "chlorination of a saturated carbon", "delta_h_kcal_per_mol": -33.1, "delta_g_kcal_per_mol": -31.8}
{"reaction": "COC1=NNCC1 + chlorine, ClCl = ClCOC1=NNCC1 + hydrogen chloride, Cl", "type": "chlorination of a saturated carbon", "delta_h_kcal_per_mol": -27.6, "delta_g_kcal_per_mol": -27.3}
{"reaction": "COC1=NNCC1 + chlorine, ClCl = COC1=NNC(Cl)C1 + hydrogen chloride, Cl", "type": "chlorination of a saturated carbon", "delta_h_kcal_per_mol": -34.3, "delta_g_kcal_per_mol": -33.8}
{"reaction": "C#CC(N)C(=O)OCC + methane, C = aminomethylacetylene, C#CCN + ethyl acetate, CCOC(C)=O", "type": "exchange of groups with methane", "delta_h_kcal_per_mol": 1.2, "delta_g_kcal_per_mol": -1.6}
{"reaction": "C#CC(N)C(=O)OCC + chlorine, ClCl = C#CC(N)C(=O)OC(C)Cl + hydrogen chloride, Cl", "type": "chlorination of a saturated carbon", "delta_h_kcal_per_mol": -29.2, "delta_g_kcal_per_mol": -28.2}
{"reaction": "C=CSC(C)C=C + chlorine, ClCl = C=CSC(C=C)CCl + hydrogen chloride, Cl", "type": "chlorination of a saturated carbon", "delta_h_kcal_per_mol": -27.0, "delta_g_kcal_per_mol": -26.0}
{"reaction": "C=CSC(C)C=C + methane, C = ethylene, C=C + C=CSC(C)C", "type": "exchange of groups with methane", "delta_h_kcal_per_mol": 5.4, "delta_g_kcal_per_mol": 4.6}
{"reaction": "C=C(C)CC(OC)OC + bromine, BrBr = COC(CC(C)(Br)CBr)OC", "type": "addition of bromine to the C=C bond", "delta_h_kcal_per_mol": -28.8, "delta_g_kcal_per_mol": -16.7}
{"reaction": "C=C(C)CC(OC)OC + methane, C = propene, C=CC + CCC(OC)OC", "type": "exchange of groups with methane", "delta_h_kcal_per_mol": 5.6, "delta_g_kcal_per_mol": 3.3}
{"reaction": "C#CCC=NCC(N)=O + methane, C = ethylacetylene, C#CCC + C=NCC(N)=O", "type": "exchange of groups with methane", "delta_h_kcal_per_mol": 6.8, "delta_g_kcal_per_mol": 4.8}
{"reaction": "C#CCC=NCC(N)=O + chlorine, ClCl = C#CCC=NC(Cl)C(N)=O + hydrogen chloride, Cl", "type": "chlorination of a saturated carbon", "delta_h_kcal_per_mol": -26.4, "delta_g_kcal_per_mol": -25.9}